Electron affinities of radicals, computed (gas phase, 298.15 K, ±0.5 kcal/mol)

radical	anion	electron affinity (kcal/mol)
[CH2]S(=O)C(Cl)C[Si](C)(C)C	[CH2-]S(=O)C(Cl)C[Si](C)(C)C	50.2
CS(=O)[C](Cl)C[Si](C)(C)C	CS(=O)[C-](Cl)C[Si](C)(C)C	41.1
[CH2]S(=O)(=O)c1cc(SC)on1	[CH2-]S(=O)(=O)c1cc(SC)on1	61.9